Computed vibrations of C=C[C@@H](SC)c1nnnn1[C@@H](F)SC, C7H11FN4S2 (gas phase, harmonic)

Harmonic vibrations (cm^-1): 29, 51, 60, 69, 94, 101, 116, 128, 165, 167, 183, 194, 251, 267, 292, 326, 388, 432, 487, 535, 580, 722, 736, 738, 739, 771, 798, 840, 864, 954, 960, 982, 984, 994, 1004, 1011, 1020, 1042, 1078, 1106, 1141, 1204, 1285, 1299, 1308, 1328, 1342, 1361, 1365, 1399, 1460, 1474, 1478, 1481, 1487, 1493, 1559, 1689, 3047, 3052, 3061, 3128, 3140, 3146, 3152, 3157, 3159, 3169, 3250
Zero-point energy: 5.075 eV
Entropy at 298.15 K (vibrations below 60 cm^-1 counted as 60): 533.5 J/(mol K)
Rotational constants (GHz): 0.645, 0.474, 0.431